Calculated reaction enthalpies from bond strengths (gas phase, 298.15 K, bond dissociation enthalpies in kJ/mol, from a machine-learned potential, ±2 kJ/mol)

O=C(CBr)NCBr + chloromethane, CCl -> bromomethane, CBr + O=C(CCl)NCBr
Broken: Br-C in O=C(CBr)NCBr 274, C-Cl in chloromethane, CCl 350
Formed: Br-C in bromomethane, CBr 294, C-Cl in O=C(CCl)NCBr 332
ΔH = 624 - 626 = -2 kJ/mol